Relaxed molecules: computed positions (Å); atoms in the order of the SMILES, hydrogens last

## COC/C=C\[C@H](O)c1ccc(C#N)cc1

atom x y z
C1 0.351 -1.520 1.632
O2 -1.044 -1.271 1.684
C3 -1.390 -0.323 2.682
C4 -1.023 1.099 2.349
C5 -1.047 1.696 1.154
C6 -1.470 1.120 -0.180
O7 -2.496 0.161 -0.092
C8 -0.280 0.606 -0.982
C9 -0.453 -0.463 -1.861
C10 0.612 -0.952 -2.603
C11 1.872 -0.365 -2.480
C12 2.979 -0.873 -3.237
N13 3.875 -1.284 -3.846
C14 2.055 0.714 -1.614
C15 0.984 1.191 -0.873
H16 0.522 -2.206 0.807
H17 0.912 -0.600 1.456
H18 0.687 -1.977 2.565
H19 -0.916 -0.606 3.626
H20 -2.469 -0.411 2.813
H21 -0.719 1.702 3.197
H22 -0.738 2.734 1.123
H23 -1.909 1.945 -0.746
H24 -2.116 -0.600 0.375
H25 -1.430 -0.913 -1.952
H26 0.474 -1.785 -3.277
H27 3.032 1.165 -1.521
H28 1.143 2.016 -0.195

## CC(C)CC(=O)OC(=O)CCl

atom x y z
C1 0.758 1.910 -0.351
C2 0.619 1.242 1.011
C3 0.224 2.258 2.075
C4 -0.413 0.123 0.966
C5 0.017 -1.058 0.152
O6 1.120 -1.308 -0.241
O7 -1.045 -1.914 -0.043
C8 -0.963 -2.898 -1.002
O9 -1.417 -3.977 -0.780
C10 -0.366 -2.526 -2.340
Cl11 -0.833 -0.897 -2.869
H12 1.051 1.197 -1.119
H13 1.509 2.699 -0.317
H14 -0.191 2.364 -0.648
H15 1.581 0.801 1.282
H16 0.171 1.800 3.063
H17 0.944 3.074 2.117
H18 -0.754 2.688 1.850
H19 -0.626 -0.258 1.969
H20 -1.364 0.479 0.567
H21 0.715 -2.559 -2.277
H22 -0.733 -3.241 -3.068

## CP(C)N(Cc1ccccc1)C(=O)O

atom x y z
C1 0.922 1.637 1.456
P2 1.056 1.658 -0.367
C3 0.827 3.438 -0.706
N4 -0.447 0.941 -0.883
C5 -0.304 -0.335 -1.612
C6 -0.058 -1.491 -0.677
C7 -1.122 -2.109 -0.018
C8 -0.884 -3.137 0.886
C9 0.417 -3.558 1.144
C10 1.480 -2.952 0.486
C11 1.242 -1.923 -0.420
C12 -1.723 1.253 -0.514
O13 -2.715 0.619 -0.803
O14 -1.797 2.386 0.224
H15 0.048 2.171 1.822
H16 0.892 0.602 1.792
H17 1.824 2.099 1.860
H18 -0.002 3.880 -0.161
H19 0.687 3.585 -1.775
H20 1.756 3.934 -0.420
H21 -1.212 -0.489 -2.188
H22 0.537 -0.225 -2.294
H23 -2.132 -1.775 -0.216
H24 -1.716 -3.611 1.391
H25 0.599 -4.359 1.847
H26 2.493 -3.279 0.675
H27 2.070 -1.447 -0.930
H28 -2.737 2.492 0.406

## CC(=O)CN(C)N=O

atom x y z
C1 -1.875 0.821 1.407
C2 -0.575 0.792 0.661
O3 0.334 1.561 0.867
C4 -0.447 -0.268 -0.434
N5 0.910 -0.738 -0.549
C6 1.824 -0.236 -1.549
N7 1.429 -1.433 0.453
O8 0.640 -1.650 1.367
H9 -1.907 1.680 2.069
H10 -2.713 0.852 0.709
H11 -1.961 -0.100 1.983
H12 -0.731 0.179 -1.387
H13 -1.106 -1.108 -0.220
H14 1.940 0.841 -1.443
H15 2.781 -0.723 -1.389
H16 1.455 -0.471 -2.546

## ClC/C=C\OCc1ccco1

atom x y z
Cl1 1.381 -2.008 2.566
C2 1.371 -0.222 2.848
C3 0.047 0.356 2.512
C4 -0.190 0.996 1.368
O5 0.794 1.220 0.456
C6 0.320 1.509 -0.848
C7 -0.231 0.283 -1.490
C8 -0.195 -1.030 -1.161
C9 -0.914 -1.712 -2.200
C10 -1.324 -0.759 -3.067
O11 -0.918 0.475 -2.648
H12 1.622 -0.094 3.895
H13 2.157 0.184 2.223
H14 -0.773 0.226 3.202
H15 -1.168 1.391 1.113
H16 1.177 1.891 -1.399
H17 -0.442 2.294 -0.816
H18 0.276 -1.456 -0.292
H19 -1.099 -2.768 -2.280
H20 -1.887 -0.779 -3.980

## Fc1ccc(C=C=CCc2ccccc2)cc1

atom x y z
F1 -4.856 2.190 1.376
C2 -3.703 1.570 1.677
C3 -2.652 1.640 0.776
C4 -1.464 0.999 1.089
C5 -1.321 0.296 2.290
C6 -0.069 -0.394 2.641
C7 0.987 -0.450 1.861
C8 1.995 -0.501 1.032
C9 2.149 -1.567 -0.029
C10 1.901 -0.996 -1.403
C11 0.594 -0.765 -1.836
C12 0.349 -0.210 -3.084
C13 1.412 0.130 -3.918
C14 2.715 -0.094 -3.496
C15 2.957 -0.655 -2.244
C16 -2.401 0.252 3.172
C17 -3.600 0.888 2.873
H18 -2.775 2.188 -0.146
H19 -0.632 1.046 0.399
H20 -0.034 -0.880 3.610
H21 2.747 0.280 1.061
H22 3.155 -1.985 0.019
H23 1.444 -2.372 0.173
H24 -0.233 -1.026 -1.187
H25 -0.668 -0.044 -3.410
H26 1.222 0.562 -4.890
H27 3.545 0.163 -4.138
H28 3.975 -0.833 -1.921
H29 -2.303 -0.288 4.106
H30 -4.442 0.859 3.550